## Enthalpies of isomers (computed, isolated molecules, 298.15 K, machine-learned potential, ±0.2 kcal/mol)

### C5H9NO3

isomer	enthalpy above the lowest of these (kcal/mol)
NC[C@H]1C[C@@H](O)OC1=O	0.0
NC[C@H]1C[C@H](O)OC1=O	2.0

### C8H10O5

isomer	enthalpy above the lowest of these (kcal/mol)
O=C(O)C[C@H](O)/C=C/C(=O)[C@@H]1CO1	0.0
O=C(O)C[C@H](O)/C=C/C(=O)[C@H]1CO1	0.1
O=C(O)C[C@H](O)/C=C\C(=O)[C@H]1CO1	1.0
O=C(O)C[C@H](O)/C=C\C(=O)[C@@H]1CO1	1.4